**Calculated effects of one substituent (gas phase, 298.15 K, ±0.5 kcal/mol)**

**Bond dissociation enthalpy**

| substituent | molecule | product | bond dissociation enthalpy (kcal/mol) |
| --- | --- | --- | --- |
| bromo | CC(CBr)C[N+](=O)[O-] | C[CH]CBr + [CH2][N+](=O)[O-] | 85.7 |
| ethyl | CCCC(C)C[N+](=O)[O-] | C[CH]CCC + [CH2][N+](=O)[O-] | 89.5 |
| benzyl | CC(CCc1ccccc1)C[N+](=O)[O-] | C[CH]CCc1ccccc1 + [CH2][N+](=O)[O-] | 89.8 |
| cyclopropyl | CC(CC1CC1)C[N+](=O)[O-] | C[CH]CC1CC1 + [CH2][N+](=O)[O-] | 90.1 |
| carbamoyl | CC(CC(N)=O)C[N+](=O)[O-] | C[CH]CC(N)=O + [CH2][N+](=O)[O-] | 91.1 |

| substituent | molecule | product | bond dissociation enthalpy (kcal/mol) |
| --- | --- | --- | --- |
| tert-butyl | CC(C)(C)CNC(=O)C(N)O | CC(C)(C)CNC(=O)C([NH])O + [H] | 102.0 |
| H | CNC(=O)C(N)O | CNC(=O)C([NH])O + [H] | 102.2 |
| vinyl | C=CCNC(=O)C(N)O | C=CCNC(=O)C([NH])O + [H] | 102.2 |
| difluoromethyl | NC(O)C(=O)NCC(F)F | [NH]C(O)C(=O)NCC(F)F + [H] | 102.7 |
| methylsulfonyl | CS(=O)(=O)CNC(=O)C(N)O | CS(=O)(=O)CNC(=O)C([NH])O + [H] | 103.2 |

**Hydrolysis of the C(=O)-N bond with O**

| substituent | molecule | product | reaction enthalpy (kcal/mol) |
| --- | --- | --- | --- |
| methylthio | CSC(N)C(=O)NCCc1ccccc1 | CSC(N)C(=O)O + NCCc1ccccc1 | 9.4 |
| trifluoromethyl | NC(C(=O)NCCc1ccccc1)C(F)(F)F | NC(C(=O)O)C(F)(F)F + NCCc1ccccc1 | 10.0 |
| amino | NC(N)C(=O)NCCc1ccccc1 | NC(N)C(=O)O + NCCc1ccccc1 | 10.4 |
| dimethylamino | CN(C)C(N)C(=O)NCCc1ccccc1 | CN(C)C(N)C(=O)O + NCCc1ccccc1 | 11.7 |
| methylsulfonyl | CS(=O)(=O)C(N)C(=O)NCCc1ccccc1 | CS(=O)(=O)C(N)C(=O)O + NCCc1ccccc1 | 12.2 |